**Computed isomers (gas phase, 298.15 K)**

**C8H18N4O2 (±3 kJ/mol)**

isomer,relative enthalpy (kJ/mol)
NCC(=O)[C@@]1(NN)CCCC[C@@H]1NO,0.0
NN[C@@H]1CCC[C@@H]2[C@@H]1NCO[C@H]2NO,24.1
C[C@@H]1CC[C@@H]([C@H](NN)NO)[C@@H]1/C=N/O,133.9

**C2H9NSSi (±1 kJ/mol)**

isomer,relative enthalpy (kJ/mol)
NC[SiH2]CS,0.0
NCSC[SiH3],20.0

**C13H16OS2 (±1.1 kJ/mol)**

isomer,relative enthalpy (kJ/mol)
c1ccc(S[C@@H]2CC[C@H]3COCS[C@H]32)cc1,0.0
c1ccc(S[C@@H]2CC[C@@H]3COCS[C@@H]32)cc1,1.6
c1ccc(S[C@@H]2CC[C@H]3COCS[C@@H]32)cc1,12.9
c1ccc(S[C@@H]2CC[C@@H]3COCS[C@H]32)cc1,23.2

**C16H18N2OSi (±1.3 kJ/mol)**

isomer,relative enthalpy (kJ/mol)
C[Si](C)(C)/C(=C/c1cc2cccnc2o1)n1cccc1,0.0
C[Si](C)(C)/C(=C\c1cc2cccnc2o1)n1cccc1,11.8